## Electron affinities of radicals (computed, gas phase, 298.15 K, machine-learned potential, ±0.017 eV)

radical	anion	electron affinity (eV)
CSSC[S]	CSSC[S-]	2.551